Calculated reaction thermochemistry (isolated molecules, 298.15 K, ±3 kJ/mol)

reaction: type; ΔH (kJ/mol); ΔG (kJ/mol)
O=C=CCCCl + methane, C -> ketene, C=C=O + CCCCl: exchange of groups with methane; 3.4; -0.9
C=COC(=O)CC(F)(F)F + hydrogen chloride, Cl -> CC(Cl)OC(=O)CC(F)(F)F: addition of hydrogen chloride to the C=C bond; -71.5; -25.4
ONC1NC(Cl)CCS1 -> ONC1NC=CCS1 + hydrogen chloride, Cl: loss of hydrogen chloride; 67.6; 18.9
C=CSC(C=C)OC(F)(F)F + methane, C -> propene, C=CC + C=CSCOC(F)(F)F: exchange of groups with methane; 20.3; 9.9
CC(C)(C)C1CCOCC1 + chlorine, ClCl -> CC(C)(CCl)C1CCOCC1 + hydrogen chloride, Cl: chlorination of a saturated carbon; -122.3; -119.2
CC(=O)NC1CN1C#N + chlorine, ClCl -> CC(=O)NC1C(Cl)N1C#N + hydrogen chloride, Cl: chlorination of a saturated carbon; -118.6; -117.6
CCc1ccc(OC)s1 + methane, C -> ethane, CC + COc1ccc(C)s1: exchange of groups with methane; 11.2; 7.2